**Geometry, calculated (gas phase, Å, at the energy minimum)**

29
C14H14O
C 1.100 -1.391 1.093
H 2.290 -1.788 2.925
C -1.347 3.553 0.525
C -1.294 0.884 -0.274
H -1.273 -0.148 -0.592
H 1.326 0.044 -2.052
H 1.120 -2.440 0.841
C 0.292 -1.024 2.316
C -2.476 1.618 -0.333
H -3.374 1.136 -0.694
H -0.233 -1.829 2.808
C 1.157 -0.467 -0.054
C -0.162 2.836 0.594
H 2.263 -0.037 2.401
H -1.617 -3.132 -3.767
C 0.261 -2.562 -2.635
O 1.076 0.874 0.304
H 0.752 3.289 0.952
H 1.652 -2.885 -1.105
C -2.513 2.948 0.062
H -0.220 -0.075 2.307
C 1.327 -0.772 -1.341
C 1.462 -2.162 -1.895
H -1.359 4.589 0.835
H -3.435 3.508 0.010
C 1.786 -1.004 2.383
H 2.319 -2.205 -2.570
C -0.140 1.503 0.193
C -0.740 -2.862 -3.235
SMILES: C#CC/C=C(/Oc1ccccc1)C1CC1